# Conformers of CC(=O)OCSC[SiH3], computed (gas phase, atoms numbered as in the SMILES, hydrogens last, from a machine-learned potential, ±0.1 kcal/mol)

conformer: shape | ΔE (kcal/mol)
1: C1-C2-O4-C5 -180°; C2-O4-C5-S6 97°; O4-C5-S6-C7 -81°; C5-S6-C7-Si8 -71° | 0.00
2: C1-C2-O4-C5 -180°; C2-O4-C5-S6 -98°; O4-C5-S6-C7 80°; C5-S6-C7-Si8 -100° | 0.09
3: C1-C2-O4-C5 -179°; C2-O4-C5-S6 -179°; O4-C5-S6-C7 -68°; C5-S6-C7-Si8 -178° | 0.94
4: C1-C2-O4-C5 -179°; C2-O4-C5-S6 -176°; O4-C5-S6-C7 -69°; C5-S6-C7-Si8 -78° | 1.20

18
CC(=O)OCSC[SiH3] conformer 1, 0.00 kcal/mol
C 2.8606 0.6762 -1.0447
C 1.5649 0.6177 -0.2949
O 0.5925 1.2889 -0.5306
O 1.6195 -0.3090 0.6829
C 0.4356 -0.4650 1.4790
S -0.6223 -1.8063 0.9494
C -1.5372 -1.0596 -0.4303
Si -2.7934 0.2165 0.1285
H 3.6975 0.7124 -0.3526
H 2.9624 -0.2292 -1.6412
H 2.8603 1.5435 -1.6951
H 0.7879 -0.7371 2.4691
H -0.1075 0.4748 1.5078
H -2.0620 -1.8986 -0.8909
H -0.8434 -0.6646 -1.1687
H -3.8552 -0.4746 0.8851
H -3.3886 0.8817 -1.0484
H -2.1717 1.2323 0.9957

18
CC(=O)OCSC[SiH3] conformer 2, 0.09 kcal/mol
C 0.0194 2.6929 -0.0186
C -0.4062 1.3669 -0.5674
O -1.4737 0.8412 -0.3805
O 0.5819 0.8203 -1.3062
C 0.3050 -0.4531 -1.9017
S 0.9352 -1.8588 -0.9935
C -0.3151 -2.0569 0.3166
Si 0.2745 -1.3059 1.9291
H 0.8576 2.5414 0.6589
H -0.8099 3.1469 0.5114
H 0.3570 3.3383 -0.8259
H -0.7647 -0.5536 -2.0622
H 0.8388 -0.4532 -2.8472
H -1.2481 -1.6087 -0.0202
H -0.4786 -3.1287 0.4287
H 1.5031 -2.0009 2.3579
H 0.5796 0.1245 1.7424
H -0.7558 -1.4527 2.9785

18
CC(=O)OCSC[SiH3] conformer 3, 0.94 kcal/mol
C -1.4813 2.5905 1.5928
C -0.4261 1.5723 1.9016
O -0.0497 1.2584 3.0007
O 0.0706 1.0311 0.7689
C 1.0807 0.0348 0.9874
S 1.6705 -0.5712 -0.5794
C 0.1977 -1.4402 -1.1456
Si 0.5116 -2.2720 -2.7993
H -1.0687 3.3624 0.9469
H -2.3024 2.1162 1.0590
H -1.8398 3.0257 2.5183
H 0.6630 -0.7722 1.5864
H 1.9258 0.4717 1.5160
H -0.6244 -0.7311 -1.2466
H -0.0842 -2.1989 -0.4127
H 0.9547 -1.2736 -3.7888
H 1.5482 -3.3095 -2.6505
H -0.7461 -2.8946 -3.2551

18
CC(=O)OCSC[SiH3] conformer 4, 1.20 kcal/mol
C -2.6569 -1.6180 -1.0425
C -1.7380 -0.4758 -1.3535
O -2.0379 0.5325 -1.9377
O -0.4937 -0.7168 -0.8867
C 0.4432 0.3444 -1.1333
S 2.0590 -0.1509 -0.5769
C 1.7766 -0.1659 1.2170
Si 1.7955 1.5615 1.9470
H -2.2383 -2.5437 -1.4301
H -2.7527 -1.7239 0.0363
H -3.6282 -1.4276 -1.4841
H 0.5129 0.5391 -2.2013
H 0.1002 1.2457 -0.6307
H 2.5962 -0.7504 1.6367
H 0.8585 -0.7156 1.4224
H 1.4863 1.5094 3.3911
H 3.1309 2.1513 1.7482
H 0.7861 2.4048 1.2782